# Computed reaction thermochemistry (isolated molecules, 298.15 K, from a machine-learned potential, ±0.03 eV)

reaction                                                                                      type                                                       ΔH (eV)  Gibbs energy of reaction (eV)  log10 K
acetic acid (CC(=O)O) + COCCN(C)C(=O)CO ⇌ COCCN(C)C(=O)COC(C)=O + water (O)                   reverse of the hydrolysis of the C(=O)-O bond              0.003    0.085                          -1.4
COCCN(C)C(=O)C(Cl)OC(C)=O + hydrogen chloride (Cl) ⇌ COCCN(C)C(=O)COC(C)=O + chlorine (ClCl)  reverse of the chlorination of a saturated carbon          1.159    1.123                          -19.0
COCN(C)C(=O)C(Cl)Br + hydrogen chloride (Cl) ⇌ COCN(C)C(=O)CBr + chlorine (ClCl)              reverse of the chlorination of a saturated carbon          1.023    0.998                          -16.9
COCN(C)C(=O)CCl + hydrogen bromide (Br) ⇌ COCN(C)C(=O)CBr + hydrogen chloride (Cl)            reverse of the exchange of bromine for chlorine            -0.120   -0.118                         2.0
CCC(=O)OC + COCN(C)C=O ⇌ COCN(C)C(=O)CC(=O)OC + methane (C)                                   reverse of the exchange of groups with methane             -0.172   -0.022                         0.4
CCC(=O)N(C)COC + methyl formate (COC=O) ⇌ COCN(C)C(=O)CC(=O)OC + methane (C)                  reverse of the exchange of groups with methane             -0.326   -0.207                         3.5
CN(COCCl)C(=O)CC(C)(C)C + hydrogen chloride (Cl) ⇌ COCN(C)C(=O)CC(C)(C)C + chlorine (ClCl)    reverse of the chlorination of a saturated carbon          1.396    1.363                          -23.0
COCN(CCl)C(=O)CC(C)(C)C + hydrogen chloride (Cl) ⇌ COCN(C)C(=O)CC(C)(C)C + chlorine (ClCl)    reverse of the chlorination of a saturated carbon          1.342    1.308                          -22.1
CC(=O)CC(=O)O + CNCOC ⇌ COCN(C)C(=O)CC(C)=O + water (O)                                       reverse of the hydrolysis of the C(=O)-N bond              -0.316   -0.238                         4.0
COCN(C)C(=O)CC(C)(O)O ⇌ COCN(C)C(=O)CC(C)=O + water (O)                                       reverse of the hydration of the carbonyl group             0.353    -0.183                         3.1
COCN(CCl)C(=O)CC(F)(F)F + hydrogen chloride (Cl) ⇌ COCN(C)C(=O)CC(F)(F)F + chlorine (ClCl)    reverse of the chlorination of a saturated carbon          1.290    1.257                          -21.3
CCC(F)(F)F + COCN(C)C=O ⇌ COCN(C)C(=O)CC(F)(F)F + methane (C)                                 reverse of the exchange of groups with methane             -0.042   0.087                          -1.5
acetamide (CC(N)=O) + COCN(C)C(C)=O ⇌ COCN(C)C(=O)CC(N)=O + methane (C)                       reverse of the exchange of groups with methane             -0.190   -0.003                         0.1
CCC(=O)N(C)COC + formamide (NC=O) ⇌ COCN(C)C(=O)CC(N)=O + methane (C)                         reverse of the exchange of groups with methane             -0.441   -0.304                         5.1
COCN(C)C(=O)CC(O)OC ⇌ COCN(C)C(=O)CC=O + methanol (CO)                                        reverse of the addition of methanol to the carbonyl group  0.603    0.045                          -0.8
CN=CCC(=O)N(C)COC + water (O) ⇌ COCN(C)C(=O)CC=O + methylamine (CN)                           reverse of the imine formation with methylamine            0.232    0.184                          -3.1
CNCOC + NCCC(=O)O ⇌ COCN(C)C(=O)CCN + water (O)                                               reverse of the hydrolysis of the C(=O)-N bond              -0.223   -0.162                         2.7
COC(Cl)N(C)C(=O)CCN + hydrogen chloride (Cl) ⇌ COCN(C)C(=O)CCN + chlorine (ClCl)              reverse of the chlorination of a saturated carbon          1.413    1.384                          -23.4
COCN(C)C(=O)CC(O)Cl + hydrogen chloride (Cl) ⇌ COCN(C)C(=O)CCO + chlorine (ClCl)              reverse of the chlorination of a saturated carbon          1.478    1.432                          -24.2
ethanol (CCO) + COCN(C)C(C)=O ⇌ COCN(C)C(=O)CCO + methane (C)                                 reverse of the exchange of groups with methane             -0.246   -0.118                         2.0
COCN(CCl)C(=O)CCl + hydrogen chloride (Cl) ⇌ COCN(C)C(=O)CCl + chlorine (ClCl)                reverse of the chlorination of a saturated carbon          1.243    1.207                          -20.4
COCN(C)C(=O)CO + hydrogen chloride (Cl) ⇌ COCN(C)C(=O)CCl + water (O)                         reverse of the exchange of chlorine for hydroxyl           -0.033   -0.045                         0.8
methylamine (CN) + COCN(C)C(C)=O ⇌ COCN(C)C(=O)CN + methane (C)                               reverse of the exchange of groups with methane             -0.182   -0.106                         1.8
ethylamine (CCN) + COCN(C)C=O ⇌ COCN(C)C(=O)CN + methane (C)                                  reverse of the exchange of groups with methane             -0.258   -0.171                         2.9